# Tautomeric equilibria (calculated, isolated molecules, 298.15 K, from a machine-learned potential, ±0.4 kcal/mol)

tautomer A: tautomer B; ΔH (A to B) (kcal/mol); ΔG (A to B) (kcal/mol)
CC(C=CO)C(=O)O: CC(CC=O)C(=O)O; -8.1; -8.6
CC(CC=O)=C(O)O: CC(CC=O)C(=O)O; -22.4; -22.7
CC(C=CO)=C(O)O: CC(CC=O)C(=O)O; -28.2; -28.1
ON=C=C1C=CON1: ON=Cc1ccon1; -50.2; -49.0
O=NC=C1C=CON1: ON=Cc1ccon1; -33.6; -33.8
O=NCc1ccon1: ON=Cc1ccon1; -18.2; -17.4